# Computed conformers (isolated molecules, atoms numbered as in the SMILES, hydrogens last, from a machine-learned potential, ±0.004 eV)

## CSCc1c(Oc2nnnn2B(O)O)ccc2conc12

conformer: shape | ΔE (eV)
- 1: C1-S2-C3-C4 56°; S2-C3-C4-C5 69°; C4-C5-O6-C7 146°; C5-O6-C7-N8 -13°; N10-N11-B12-O13 -179° | 0.000
- 2: C1-S2-C3-C4 -52°; S2-C3-C4-C5 -65°; C4-C5-O6-C7 102°; C5-O6-C7-N8 14°; N10-N11-B12-O13 -178° | 0.015
- 3: C1-S2-C3-C4 69°; S2-C3-C4-C5 -100°; C4-C5-O6-C7 -146°; C5-O6-C7-N8 -106°; N10-N11-B12-O13 -178°; hydrogen bond O14-H···N10 2.30 Å | 0.184
- 4: C1-S2-C3-C4 -64°; S2-C3-C4-C5 101°; C4-C5-O6-C7 118°; C5-O6-C7-N8 -2°; N10-N11-B12-O13 -177° | 0.379

## O=C(NC(=O)c1ccc[nH]1)OC1CCCCCCC1

- 1: O1-C2-N3-C4 -3°; C2-N3-C4-O5 180°; N3-C4-C6-C7 -178°; O1-C2-O11-C12 -3°; C2-O11-C12-C13 149°; hydrogen bond N10-H···O1 1.78 Å | 0.000
- 2: O1-C2-N3-C4 176°; C2-N3-C4-O5 1°; N3-C4-C6-C7 -1°; O1-C2-O11-C12 -3°; C2-O11-C12-C13 151° | 0.045
- 3: O1-C2-N3-C4 0°; C2-N3-C4-O5 -179°; N3-C4-C6-C7 180°; O1-C2-O11-C12 3°; C2-O11-C12-C13 82°; hydrogen bond N10-H···O1 1.77 Å | 0.058
- 4: O1-C2-N3-C4 178°; C2-N3-C4-O5 0°; N3-C4-C6-C7 0°; O1-C2-O11-C12 -2°; C2-O11-C12-C13 153° | 0.116
- 5: O1-C2-N3-C4 -3°; C2-N3-C4-O5 -2°; N3-C4-C6-C7 -2°; O1-C2-O11-C12 -2°; C2-O11-C12-C13 152° | 0.147

## Nc1ccc(/N=C/C=C/Oc2ccccc2)cc1

- 1: H19-N1-C2-C3 28°; C4-C5-N6-C7 144°; N6-C7-C8-C9 179°; C8-C9-O10-C11 158°; C9-O10-C11-C12 150° | 0.000
- 2: H19-N1-C2-C3 28°; C4-C5-N6-C7 143°; N6-C7-C8-C9 178°; C8-C9-O10-C11 -160°; C9-O10-C11-C12 32° | 0.002
- 3: H19-N1-C2-C3 27°; C4-C5-N6-C7 -38°; N6-C7-C8-C9 179°; C8-C9-O10-C11 -159°; C9-O10-C11-C12 29° | 0.005
- 4: H19-N1-C2-C3 28°; C4-C5-N6-C7 144°; N6-C7-C8-C9 180°; C8-C9-O10-C11 4°; C9-O10-C11-C12 80° | 0.010